Conformers (calculated, gas phase, atoms numbered as in the SMILES, hydrogens last, ±0.4 kJ/mol):

**N[C@@H](c1csnn1)c1nsnc1O**

| conformer | shape | ΔE (kJ/mol) |
| --- | --- | --- |
| 1 | H14-N1-C2-C3 159°; N1-C2-C3-C4 142°; N1-C2-C8-N9 152°; N11-C12-O13-H18 -170°; hydrogen bond O13-H···N1 1.86 Å | 0.00 |
| 2 | H14-N1-C2-C3 -56°; N1-C2-C3-C4 127°; N1-C2-C8-N9 -148°; N11-C12-O13-H18 167°; hydrogen bond O13-H···N1 1.84 Å | 2.73 |
| 3 | H14-N1-C2-C3 157°; N1-C2-C3-C4 1°; N1-C2-C8-N9 -8°; N11-C12-O13-H18 -146°; hydrogen bond O13-H···N7 1.84 Å | 5.03 |
| 4 | H14-N1-C2-C3 -39°; N1-C2-C3-C4 -161°; N1-C2-C8-N9 -157°; N11-C12-O13-H18 172°; hydrogen bond O13-H···N1 1.83 Å | 5.14 |

18
N[C@@H](c1csnn1)c1nsnc1O conformer 1, 0.00 kJ/mol
N -0.166 0.599 -1.748
C -0.646 -0.216 -0.622
C 0.407 -1.245 -0.296
C 0.784 -1.701 0.939
S 1.969 -2.874 0.711
N 1.934 -2.726 -0.958
N 1.073 -1.843 -1.326
C -0.901 0.669 0.564
N -1.797 0.366 1.478
S -1.703 1.516 2.636
N -0.519 2.435 1.994
C -0.164 1.867 0.864
O 0.796 2.377 0.096
H -0.948 1.045 -2.211
H 0.292 -0.004 -2.421
H -1.573 -0.747 -0.854
H 0.410 -1.396 1.902
H 0.752 1.876 -0.747

18
N[C@@H](c1csnn1)c1nsnc1O conformer 2, 2.73 kJ/mol
N 0.458 0.927 -1.374
C 0.086 -0.242 -0.558
C 1.250 -0.769 0.241
C 1.386 -1.039 1.576
S 2.959 -1.586 1.835
N 3.378 -1.447 0.214
N 2.388 -1.014 -0.482
C -1.156 0.101 0.218
N -1.443 -0.375 1.412
S -2.927 0.179 1.813
N -3.246 1.050 0.474
C -2.209 0.926 -0.321
O -2.178 1.514 -1.515
H 0.852 1.644 -0.772
H 1.197 0.655 -2.011
H -0.189 -1.023 -1.274
H 0.639 -0.945 2.343
H -1.245 1.446 -1.818

18
N[C@@H](c1csnn1)c1nsnc1O conformer 3, 5.03 kJ/mol
N 0.988 -0.746 -1.740
C 0.737 -0.238 -0.403
C 0.110 1.131 -0.492
C -0.215 1.828 -1.624
S -0.867 3.303 -1.142
N -0.692 2.977 0.481
N -0.170 1.809 0.657
C -0.108 -1.162 0.457
N -0.675 -2.225 -0.072
S -1.431 -3.024 1.135
N -1.068 -2.025 2.368
C -0.350 -1.043 1.871
O 0.115 -0.072 2.661
H 1.714 -1.448 -1.698
H 0.161 -1.236 -2.063
H 1.698 -0.109 0.103
H -0.071 1.520 -2.645
H 0.122 0.760 2.145

18
N[C@@H](c1csnn1)c1nsnc1O conformer 4, 5.14 kJ/mol
N 1.498 0.726 -0.658
C 0.068 0.468 -0.462
C -0.404 -0.805 -1.118
C -1.689 -1.159 -1.433
S -1.648 -2.706 -2.094
N 0.015 -2.834 -1.942
N 0.514 -1.768 -1.416
C -0.241 0.471 1.019
N -1.288 -0.153 1.513
S -1.329 0.167 3.113
N -0.006 1.113 3.220
C 0.498 1.206 2.012
O 1.588 1.932 1.769
H 1.999 -0.154 -0.584
H 1.658 1.057 -1.600
H -0.475 1.307 -0.904
H -2.592 -0.596 -1.274
H 1.833 1.728 0.840

**CC(C)[C@@H]1C[C@@H]1/C=C\c1ccccc1**

| conformer | shape | ΔE (kJ/mol) |
| --- | --- | --- |
| 1 | C1-C2-C4-C5 -84°; C5-C6-C7-C8 169°; C7-C8-C9-C10 33° | 0.00 |
| 2 | C1-C2-C4-C5 -85°; C5-C6-C7-C8 163°; C7-C8-C9-C10 38° | 0.18 |
| 3 | C1-C2-C4-C5 -86°; C5-C6-C7-C8 137°; C7-C8-C9-C10 140° | 3.33 |
| 4 | C1-C2-C4-C5 -79°; C5-C6-C7-C8 48°; C7-C8-C9-C10 -150° | 7.34 |
| 5 | C1-C2-C4-C5 149°; C5-C6-C7-C8 171°; C7-C8-C9-C10 31° | 12.42 |

**CC(C)[C@@H]1C[C@H]1/C=C\c1ccccc1**

| conformer | shape | ΔE (kJ/mol) |
| --- | --- | --- |
| 1 | C1-C2-C4-C5 -83°; C5-C6-C7-C8 -137°; C7-C8-C9-C10 41° | 0.00 |
| 2 | C1-C2-C4-C5 156°; C5-C6-C7-C8 -150°; C7-C8-C9-C10 139° | 0.00 |
| 3 | C1-C2-C4-C5 41°; C5-C6-C7-C8 -164°; C7-C8-C9-C10 145° | 5.36 |

**O=Cc1ccnc(C(F)F)n1**

| conformer | shape | ΔE (kJ/mol) |
| --- | --- | --- |
| 1 | O1-C2-C3-C4 0°; N6-C7-C8-F9 120° | 0.00 |
| 2 | O1-C2-C3-C4 0°; N6-C7-C8-F9 59° | 0.93 |
| 3 | O1-C2-C3-C4 180°; N6-C7-C8-F9 58° | 17.33 |
| 4 | O1-C2-C3-C4 -180°; N6-C7-C8-F9 121° | 20.10 |

15
O=Cc1ccnc(C(F)F)n1 conformer 1, 0.00 kJ/mol
O 1.275 -1.592 -2.921
C 0.592 -0.716 -2.452
C 0.426 -0.529 -0.977
C 1.062 -1.363 -0.065
C 0.837 -1.096 1.274
N 0.049 -0.092 1.675
C -0.505 0.636 0.711
C -1.395 1.767 1.167
F -0.908 2.944 0.712
F -2.634 1.613 0.649
N -0.362 0.477 -0.603
H 0.041 0.010 -3.068
H 1.694 -2.170 -0.405
H 1.291 -1.692 2.053
H -1.463 1.804 2.251

15
O=Cc1ccnc(C(F)F)n1 conformer 2, 0.93 kJ/mol
O -0.133 -0.831 3.487
C -0.565 -0.161 2.582
C -0.053 -0.269 1.183
C 0.955 -1.157 0.844
C 1.347 -1.167 -0.489
N 0.788 -0.373 -1.400
C -0.172 0.437 -0.957
C -0.825 1.340 -1.976
F -1.387 0.593 -2.954
F 0.106 2.133 -2.553
N -0.628 0.540 0.286
H -1.369 0.578 2.718
H 1.398 -1.798 1.590
H 2.127 -1.828 -0.840
H -1.590 1.963 -1.520

15
O=Cc1ccnc(C(F)F)n1 conformer 3, 17.33 kJ/mol
O 0.702 -2.307 -2.314
C 0.725 -1.105 -2.309
C 0.360 -0.266 -1.123
C 0.425 1.114 -1.212
C 0.073 1.837 -0.074
N -0.308 1.240 1.048
C -0.333 -0.097 1.015
C -0.767 -0.796 2.281
F -2.009 -0.388 2.627
F 0.067 -0.466 3.294
N -0.023 -0.888 -0.001
H 1.024 -0.526 -3.200
H 0.734 1.606 -2.123
H 0.098 2.918 -0.064
H -0.767 -1.876 2.154

15
O=Cc1ccnc(C(F)F)n1 conformer 4, 20.10 kJ/mol
O 0.481 -2.855 1.623
C 0.576 -1.699 1.934
C 0.298 -0.552 1.007
C 0.440 0.749 1.470
C 0.173 1.770 0.568
N -0.202 1.519 -0.686
C -0.304 0.229 -1.015
C -0.729 -0.046 -2.439
F 0.218 -0.776 -3.068
F -1.873 -0.767 -2.445
N -0.077 -0.825 -0.244
H 0.883 -1.394 2.950
H 0.745 0.956 2.485
H 0.259 2.810 0.849
H -0.889 0.880 -2.987

**NCc1ccc(C(F)F)[nH]1**

| conformer | shape | ΔE (kJ/mol) |
| --- | --- | --- |
| 1 | H11-N1-C2-C3 -72°; N1-C2-C3-C4 148°; C5-C6-C7-F8 123° | 0.00 |
| 2 | H11-N1-C2-C3 61°; N1-C2-C3-C4 97°; C5-C6-C7-F8 -128° | 9.07 |
| 3 | H11-N1-C2-C3 -176°; N1-C2-C3-C4 24°; C5-C6-C7-F8 -122° | 10.91 |

18
NCc1ccc(C(F)F)[nH]1 conformer 1, 0.00 kJ/mol
N -1.495 -1.843 1.309
C -0.361 -1.100 1.859
C 0.085 -0.067 0.879
C 0.637 1.184 1.046
C 0.915 1.698 -0.248
C 0.516 0.746 -1.155
C 0.543 0.780 -2.627
F 1.257 -0.266 -3.138
F -0.714 0.648 -3.149
N 0.020 -0.321 -0.458
H -2.324 -1.262 1.302
H -1.700 -2.649 1.882
H -0.559 -0.609 2.816
H 0.444 -1.818 2.028
H 0.821 1.668 1.989
H 1.346 2.654 -0.492
H 0.973 1.705 -3.004
H -0.405 -1.149 -0.841

18
NCc1ccc(C(F)F)[nH]1 conformer 2, 9.07 kJ/mol
N 1.498 0.041 2.598
C 0.454 -0.819 2.036
C 0.184 -0.645 0.577
C 0.641 -1.355 -0.511
C 0.153 -0.717 -1.681
C -0.589 0.362 -1.270
C -1.341 1.352 -2.061
F -0.983 2.626 -1.718
F -2.682 1.275 -1.812
N -0.565 0.396 0.099
H 1.245 1.015 2.489
H 2.355 -0.086 2.075
H -0.460 -0.650 2.608
H 0.742 -1.854 2.208
H 1.260 -2.235 -0.463
H 0.318 -1.010 -2.704
H -1.184 1.226 -3.130
H -1.044 1.077 0.661

18
NCc1ccc(C(F)F)[nH]1 conformer 3, 10.91 kJ/mol
N 2.210 1.591 1.426
C 1.303 1.664 0.289
C 0.360 0.507 0.316
C -0.065 -0.282 1.359
C -0.986 -1.225 0.831
C -1.093 -0.979 -0.515
C -1.896 -1.661 -1.543
F -1.105 -2.153 -2.544
F -2.756 -0.797 -2.159
N -0.270 0.075 -0.818
H 2.807 2.405 1.453
H 2.809 0.780 1.341
H 1.808 1.683 -0.686
H 0.744 2.599 0.371
H 0.256 -0.178 2.380
H -1.510 -1.998 1.367
H -2.475 -2.483 -1.128
H -0.141 0.453 -1.739

**CCO[C@@H](C)CC(=O)c1cccs1**

| conformer | shape | ΔE (kJ/mol) |
| --- | --- | --- |
| 1 | C1-C2-O3-C4 176°; C2-O3-C4-C5 81°; O3-C4-C6-C7 66°; C4-C6-C7-O8 78°; C6-C7-C9-C10 6° | 0.00 |
| 2 | C1-C2-O3-C4 -179°; C2-O3-C4-C5 90°; O3-C4-C6-C7 68°; C4-C6-C7-O8 25°; C6-C7-C9-C10 3° | 0.62 |
| 3 | C1-C2-O3-C4 82°; C2-O3-C4-C5 97°; O3-C4-C6-C7 68°; C4-C6-C7-O8 79°; C6-C7-C9-C10 6° | 2.05 |
| 4 | C1-C2-O3-C4 177°; C2-O3-C4-C5 154°; O3-C4-C6-C7 169°; C4-C6-C7-O8 -12°; C6-C7-C9-C10 -1° | 2.87 |
| 5 | C1-C2-O3-C4 176°; C2-O3-C4-C5 81°; O3-C4-C6-C7 62°; C4-C6-C7-O8 69°; C6-C7-C9-C10 -177° | 3.09 |